(SiS2)4 clusters (±0.5 kcal/mol), computed:

| isomer | shape | neighbours per atom | relative energy (kcal/mol) |
| --- | --- | --- | --- |
| A | long | 2.3 | 0 |
| B | long | 2.5 | 22 |
| C | long | 2.3 | 32 |
| D | long | 2.3 | 33 |
| E | long | 2.5 | 35 |
| F | long | 2.7 | 36 |
| G | compact | 2.3 | 36 |

Isomer A (Å):
atom,x,y,z
Si,-1.121,-1.435,-0.516
S,-2.559,-2.288,0.438
S,-0.365,0.524,-0.368
S,4.290,0.283,-4.770
Si,0.936,-0.212,-1.885
S,6.469,3.105,-5.587
S,3.006,-0.084,-1.440
Si,2.988,1.018,-3.253
S,3.765,2.996,-3.127
S,0.918,0.889,-3.698
S,0.154,-2.189,-2.013
Si,5.038,2.246,-4.627

Neighbours:
S: 6 with 2 Si, 2 with 1 Si
Si: 2 with 3 S, 2 with 4 S

Isomer B (Å):
Si -1.098 1.095 -2.955
S 1.557 -7.956 0.810
S -0.940 0.355 -0.923
S 1.125 -2.520 -1.433
Si 0.183 -6.530 0.186
S -0.839 -0.839 -3.899
S -0.083 -4.680 1.161
Si -0.257 -4.021 -0.858
S -2.060 -3.014 -1.330
S 0.003 -5.905 -1.819
S -0.608 -8.315 0.894
Si -0.681 -1.497 -1.901

Neighbours:
S: 6 with 2 Si, 2 with 1 S and 1 Si
Si: 3 with 4 S, 1 with 2 S

Isomer C (Å):
Si (-0.03, -1.74, 3.61); S (-0.08, -1.52, 1.44); S (-4.41, 1.06, 1.62); S (-3.31, 2.22, -1.56); Si (-1.55, -0.09, 1.92); S (-4.39, 5.58, -2.50); S (-1.09, 1.86, 1.20); Si (-3.06, 2.31, 0.56); S (-3.58, 4.35, 0.84); S (-3.40, -0.68, 1.04); S (-1.51, -0.21, 4.02); Si (-3.84, 4.22, -1.25)

Neighbours:
S: 5 with 2 Si, 2 with 1 S and 1 Si, 1 with 1 Si
Si: 2 with 4 S, 1 with 2 S, 1 with 3 S